Conformers, computed (isolated molecules, atoms numbered as in the SMILES, hydrogens last, ±0.4 kJ/mol):

Cc1ccc(CC(=O)OC(=O)CO)cc1

| conformer | shape | ΔE (kJ/mol) |
| --- | --- | --- |
| 1 | C4-C5-C6-C7 -116°; C5-C6-C7-O8 -134°; C6-C7-O9-C10 44°; C7-O9-C10-O11 22°; O9-C10-C12-O13 -175°; hydrogen bond O13-H···O11 2.11 Å | 0.00 |
| 2 | C4-C5-C6-C7 -105°; C5-C6-C7-O8 -102°; C6-C7-O9-C10 -164°; C7-O9-C10-O11 -166°; O9-C10-C12-O13 165°; hydrogen bond O13-H···O11 2.08 Å | 4.65 |
| 3 | C4-C5-C6-C7 -89°; C5-C6-C7-O8 -94°; C6-C7-O9-C10 -169°; C7-O9-C10-O11 -135°; O9-C10-C12-O13 17°; hydrogen bond O13-H···O8 2.20 Å | 6.33 |
| 4 | C4-C5-C6-C7 -90°; C5-C6-C7-O8 18°; C6-C7-O9-C10 172°; C7-O9-C10-O11 133°; O9-C10-C12-O13 -10°; hydrogen bond O13-H···O8 2.16 Å | 8.36 |
| 5 | C4-C5-C6-C7 -92°; C5-C6-C7-O8 -49°; C6-C7-O9-C10 -173°; C7-O9-C10-O11 -131°; O9-C10-C12-O13 12°; hydrogen bond O13-H···O8 2.19 Å | 8.89 |

COC(=O)/C=C/c1cccc(-c2ccco2)c1

| conformer | shape | ΔE (kJ/mol) |
| --- | --- | --- |
| 1 | C1-O2-C3-O4 0°; O2-C3-C5-C6 180°; C5-C6-C7-C8 -180°; C10-C11-C12-C13 2° | 0.00 |
| 2 | C1-O2-C3-O4 0°; O2-C3-C5-C6 -179°; C5-C6-C7-C8 5°; C10-C11-C12-C13 -175° | 0.24 |
| 3 | C1-O2-C3-O4 0°; O2-C3-C5-C6 179°; C5-C6-C7-C8 1°; C10-C11-C12-C13 2° | 0.57 |
| 4 | C1-O2-C3-O4 0°; O2-C3-C5-C6 3°; C5-C6-C7-C8 -170°; C10-C11-C12-C13 -5° | 3.25 |

COC(=O)/C=C\c1cccc(-c2ccco2)c1

| conformer | shape | ΔE (kJ/mol) |
| --- | --- | --- |
| 1 | C1-O2-C3-O4 0°; O2-C3-C5-C6 176°; C5-C6-C7-C8 -177°; C10-C11-C12-C13 180° | 0.00 |
| 2 | C1-O2-C3-O4 0°; O2-C3-C5-C6 178°; C5-C6-C7-C8 0°; C10-C11-C12-C13 -1° | 3.13 |
| 3 | C1-O2-C3-O4 -6°; O2-C3-C5-C6 -54°; C5-C6-C7-C8 145°; C10-C11-C12-C13 -179° | 3.95 |

O[C@H]1CC[C@H](/N=N/[C@H]2CCCNCC2)C1

| conformer | shape | ΔE (kJ/mol) |
| --- | --- | --- |
| 1 | H16-O1-C2-C3 -172°; C4-C5-N6-N7 127°; N6-N7-C8-C9 129° | 0.00 |
| 2 | H16-O1-C2-C3 -173°; C4-C5-N6-N7 126°; N6-N7-C8-C9 129° | 1.15 |
| 3 | H16-O1-C2-C3 -172°; C4-C5-N6-N7 125°; N6-N7-C8-C9 130° | 2.80 |
| 4 | H16-O1-C2-C3 63°; C4-C5-N6-N7 126°; N6-N7-C8-C9 115° | 3.69 |
| 5 | H16-O1-C2-C3 62°; C4-C5-N6-N7 -6°; N6-N7-C8-C9 122° | 5.40 |